# Computed isomers (isolated molecules, 298.15 K)

## C13H13BO3 (±0.7 kcal/mol)

isomer: relative enthalpy (kcal/mol)
- COc1ccc(-c2ccc(B(O)O)cc2)cc1: 0.0
- OB(O)Cc1cccc(Oc2ccccc2)c1: 0.1
- COc1ccc(-c2cccc(B(O)O)c2)cc1: 0.2

## C7H9F3OS (±0.5 kcal/mol)

- C[S@@](=O)[C@@H]1CCC=C1C(F)(F)F: 0.0
- C[S@@](=O)[C@H]1C[C@@H]1/C=C/C(F)(F)F: 20.8

## C10H16FN5O2S (±0.8 kcal/mol)

- NC(=O)[C@@]1(F)CCCC[C@@H]1SCn1cnnc1NO: 0.0
- COC/C=C(/NN)c1nnc(F)nc1OCCSC: 48.1

## C6H11NO2S (±0.2 kcal/mol)

- C=C[C@@H](N)O/C=C/[S@@](C)=O: 0.0
- C=C[C@@H](N)O/C=C/[S@](C)=O: 0.0
- C=C[C@@H](N)O/C=C\[S@@](C)=O: 2.1
- C=C[C@@H](N)O/C=C\[S@](C)=O: 2.3

## C15H20N4S (±0.3 kcal/mol)

- C#C[C@@H]1NC[C@](C#Cc2cn[nH]n2)(C(C)C)CCCS1: 0.0
- C#C[C@@H]1NC[C@@](C#Cc2cn[nH]n2)(C(C)C)CCCS1: 0.6

## C10H12O3S (±0.2 kcal/mol)

- CS(=O)(=O)/C=C(/c1ccco1)C1CC1: 0.0
- CS(=O)(=O)/C=C(\c1ccco1)C1CC1: 1.1

## C7H12ClNO2 (±0.5 kcal/mol)

- CC(=O)O[C@@H]1CCC[C@@H](Cl)N1: 0.0
- CC(=O)CCN(C=O)CCCl: 12.1
- O[C@@H]1CC[C@@H]2O[C@@H](Cl)C[C@@H]2N1: 17.4

## C5H6FNO (±0.18 kcal/mol)

- F/N=C\C=C\[C@@H]1CO1: 0.0
- F/N=C/C=C/[C@@H]1CO1: 0.2
- F/N=C/C=C\[C@@H]1CO1: 1.5
- F/N=C\C=C/[C@@H]1CO1: 2.0